**Isomers (computed, gas phase, 298.15 K)**

**C9H9NO (±0.2 kcal/mol)**

| isomer | enthalpy above the lowest of these (kcal/mol) |
| --- | --- |
| C=C(C#CC)CO/C=C/C#N | 0.0 |
| C=C(C#CC)CO/C=C\C#N | 0.8 |

**C8H11BrO (±0.2 kcal/mol)**

| isomer | enthalpy above the lowest of these (kcal/mol) |
| --- | --- |
| C=CC[C@@H](C=C)O/C=C/Br | 1.6 |
| C=CC[C@@H](C=C)O/C=C\Br | 0.0 |

**C9H14F3NS (±0.2 kcal/mol)**

| isomer | enthalpy above the lowest of these (kcal/mol) |
| --- | --- |
| C[C@@]12CSCC[C@@H]1NC[C@H]2C(F)(F)F | 0.2 |
| C[C@@]12CSCC[C@H]1NC[C@H]2C(F)(F)F | 1.0 |
| C[C@@]12CSCC[C@@H]1NC[C@@H]2C(F)(F)F | 0.0 |
| C[C@@]12CSCC[C@H]1NC[C@@H]2C(F)(F)F | 1.4 |

**C6H13N3O (±0.2 kcal/mol)**

| isomer | enthalpy above the lowest of these (kcal/mol) |
| --- | --- |
| CC(=O)NC/N=C/CCN | 0.0 |
| CC(=O)NC/N=C\CCN | 2.4 |

**C8H15NO2 (±0.5 kcal/mol)**

| isomer | enthalpy above the lowest of these (kcal/mol) |
| --- | --- |
| COC(=O)N(C)C1CCCC1 | 0.0 |
| CN(C)C[C@@H](CC=O)[C@@H]1CO1 | 52.1 |
| CCCN(C=O)CCC(C)=O | 1.1 |

**C4H8BNO4 (±0.2 kcal/mol)**

| isomer | enthalpy above the lowest of these (kcal/mol) |
| --- | --- |
| NC(=O)/C=C(/O)CB(O)O | 6.8 |
| NC(=O)/C=C(\O)CB(O)O | 0.0 |

**C16H12ClF (±0.8 kcal/mol)**

| isomer | enthalpy above the lowest of these (kcal/mol) |
| --- | --- |
| Fc1ccc(/C=C/C=C/c2ccc(Cl)cc2)cc1 | 0.0 |
| Fc1ccc(C=C=CCc2ccc(Cl)cc2)cc1 | 18.2 |
| C=C(/C=C/c1ccc(Cl)cc1)c1ccc(F)cc1 | 2.5 |

**C10H11NO (±0.5 kcal/mol)**

| isomer | enthalpy above the lowest of these (kcal/mol) |
| --- | --- |
| CC(C)c1ccc2ocnc2c1 | 0.0 |
| C=C[C@@H]1CCc2ncccc2O1 | 18.9 |
| CC[C@@H](O)C#Cc1ccncc1 | 44.2 |
| CC(=O)c1cc2c(cn1)[C@@H](C)C2 | 24.2 |
| CC(=O)[C@@H]1CCc2ccncc21 | 0.6 |
| O=C(c1ccccc1)[C@@H]1CCN1 | 25.4 |